**Enthalpies of isomers (calculated, isolated molecules, 298.15 K)**

**C8H10F3N3O (±0.011 eV)**

isomer: ΔH relative to the lowest isomer listed (eV)
- Cc1cc(C(F)(F)F)c(NC/C=N\O)[nH]1: 0.020
- Cc1cc(C(F)(F)F)c(NC/C=N/O)[nH]1: 0.000

**C5H8O3S (±0.008 eV)**

- C[S@](=O)C/C(O)=C\C=O: 0.109
- C[S@](=O)C/C(O)=C/C=O: 0.000

**C6H9N3O (±0.02 eV)**

- COc1ncc(CN)cn1: 0.077
- CN(C)c1ncc(O)cn1: 0.040
- CN(C)c1cnc(O)nc1: 0.032
- NCc1cnc(CO)nc1: 0.000

**C13H22BrN3O2S2 (±0.013 eV)**

- N[C@H]1CSCN(CCO)[C@H]1/C(Br)=C\[C@H]1[C@@H]2CCS[C@]12NO: 0.002
- N[C@H]1CSCN(CCO)[C@H]1/C(Br)=C\[C@@H]1[C@@H]2CCS[C@@]21NO: 0.000